## Calculated proton affinities (isolated molecules, 298.15 K, machine-learned potential, ±2 kJ/mol)

### C#CCC=CC(=O)OCC(C)=O

| ion formed | atom | proton affinity (kJ/mol) |
| --- | --- | --- |
| C#CCC=CC(=[OH+])OCC(C)=O | O | 871.7 |
| C#CCC=CC(=O)[OH+]CC(C)=O | O | 805.1 |

### C#CCC=CC(=O)OCC1CO1

| ion formed | atom | proton affinity (kJ/mol) |
| --- | --- | --- |
| C#CCC=CC(=[OH+])OCC1CO1 | O | 886.3 |
| C#CCC=CC(=O)[OH+]CC1CO1 | O | 789.1 |

### C#CCCOC(=O)C=CBr

| ion formed | atom | proton affinity (kJ/mol) |
| --- | --- | --- |
| C#CCCOC(=[OH+])C=CBr | O | 843.7 |
| C#CCC[OH+]C(=O)C=CBr | O | 757.1 |

### C=C(C)C=CC(=O)OCCc1ccccc1

| ion formed | atom | proton affinity (kJ/mol) |
| --- | --- | --- |
| C=C(C)C=CC(=[OH+])OCCc1ccccc1 | O | 878.2 |
| C=C(C)C=CC(=O)[OH+]CCc1ccccc1 | O | 812.8 |

### C=C(C)COC(=O)C=CC#N

| ion formed | atom | proton affinity (kJ/mol) |
| --- | --- | --- |
| C=C(C)COC(=[OH+])C=CC#N | O | 817.1 |
| C=C(C)COC(=O)C=CC#[NH+] | N | 807.0 |
| C=C(C)C[OH+]C(=O)C=CC#N | O | 744.6 |

### C=C(C)COC(=O)C=CC(N)=O

| ion formed | atom | proton affinity (kJ/mol) |
| --- | --- | --- |
| C=C(C)COC(=O)C=CC(N)=[OH+] | O | 890.2 |

### C=CC(=O)OCB(O)O

| ion formed | atom | proton affinity (kJ/mol) |
| --- | --- | --- |
| C=CC(=[OH+])OCB(O)O | O | 850.4 |
| C=CC(=O)[OH+]CB(O)O | O | 778.7 |

### C=CC(=O)OCBr

| ion formed | atom | proton affinity (kJ/mol) |
| --- | --- | --- |
| C=CC(=[OH+])OCBr | O | 804.7 |
| C=CC(=O)[OH+]CBr | O | 720.5 |